## Geometry (computed, isolated molecules, Å, at the energy minimum)

25
C7H15BrN2
H 1.200 -0.814 -1.360
H -2.553 -0.930 -0.945
H -0.099 -1.617 -0.475
C 0.963 -1.185 1.910
H 0.657 1.324 -0.280
H 2.953 -0.439 0.251
H -0.886 -1.029 -2.750
H -2.986 1.132 0.324
H -0.454 0.654 -2.486
N -1.044 0.605 0.717
H 1.343 -2.015 1.298
H 3.164 0.243 1.869
N 1.172 0.116 1.294
Br -1.747 2.853 -0.986
C 2.570 0.310 0.959
H -2.869 0.390 -2.074
C 0.293 0.392 0.172
C -2.045 0.963 -0.185
H 2.712 1.300 0.528
H -0.992 1.215 1.522
C -2.155 0.004 -1.351
H 1.484 -1.208 2.866
H -0.098 -1.339 2.088
C -0.796 -0.255 -1.987
C 0.212 -0.671 -0.920

Structure: CN(C)[C@H]1CCC[C@H](Br)N1